# Electron affinities of radicals, computed (isolated molecules, 298.15 K, ±2 kJ/mol)

{"radical": "CC(=O)O[C](O)C(=O)OCC(C)C", "anion": "CC(=O)O[C-](O)C(=O)OCC(C)C", "electron_affinity_kj_per_mol": 132}
{"radical": "CC(=O)O[C](O)C(=O)OCC1CC1", "anion": "CC(=O)O[C-](O)C(=O)OCC1CC1", "electron_affinity_kj_per_mol": 133}
{"radical": "CC(=O)O[C](O)C(=O)OCC(C)(C)C", "anion": "CC(=O)O[C-](O)C(=O)OCC(C)(C)C", "electron_affinity_kj_per_mol": 135}
{"radical": "CC(=O)O[C](O)C(=O)OCN(C)C", "anion": "CC(=O)O[C-](O)C(=O)OCN(C)C", "electron_affinity_kj_per_mol": 154}
{"radical": "CC(=O)O[C](O)C(=O)OCS", "anion": "CC(=O)O[C-](O)C(=O)OCS", "electron_affinity_kj_per_mol": 161}
{"radical": "CC(=O)O[C](O)C(=O)OCO", "anion": "CC(=O)O[C-](O)C(=O)OCO", "electron_affinity_kj_per_mol": 166}
{"radical": "CC(=O)O[C](O)C(=O)OCC=O", "anion": "CC(=O)O[C-](O)C(=O)OCC=O", "electron_affinity_kj_per_mol": 172}
{"radical": "CC(=O)O[C](O)C(=O)OCCl", "anion": "CC(=O)O[C-](O)C(=O)OCCl", "electron_affinity_kj_per_mol": 175}
{"radical": "CC(=O)O[C](O)C(=O)OCF", "anion": "CC(=O)O[C-](O)C(=O)OCF", "electron_affinity_kj_per_mol": 175}
{"radical": "CC(=O)O[C](O)C(=O)OCC(N)=O", "anion": "CC(=O)O[C-](O)C(=O)OCC(N)=O", "electron_affinity_kj_per_mol": 176}
{"radical": "CC(=O)O[C](O)C(=O)OCC#N", "anion": "CC(=O)O[C-](O)C(=O)OCC#N", "electron_affinity_kj_per_mol": 185}
{"radical": "CC(=O)OC(O)C(=O)O[CH]C#N", "anion": "CC(=O)OC(O)C(=O)O[CH-]C#N", "electron_affinity_kj_per_mol": 208}
{"radical": "CC(=O)OC(O)C(=O)O[CH]C(N)=O", "anion": "CC(=O)OC(O)C(=O)O[CH-]C(N)=O", "electron_affinity_kj_per_mol": 209}
{"radical": "[CH2]C(=O)OC(O)C(=O)OCC1CC1", "anion": "[CH2-]C(=O)OC(O)C(=O)OCC1CC1", "electron_affinity_kj_per_mol": 223}
{"radical": "[CH2]C(=O)OC(O)C(=O)OCC(C)C", "anion": "[CH2-]C(=O)OC(O)C(=O)OCC(C)C", "electron_affinity_kj_per_mol": 228}
{"radical": "[CH2]C(=O)OC(O)C(=O)OCC(C)(C)C", "anion": "[CH2-]C(=O)OC(O)C(=O)OCC(C)(C)C", "electron_affinity_kj_per_mol": 239}
{"radical": "[CH2]C(=O)OC(O)C(=O)OCN(C)C", "anion": "[CH2-]C(=O)OC(O)C(=O)OCN(C)C", "electron_affinity_kj_per_mol": 240}
{"radical": "[CH2]C(=O)OC(O)C(=O)OCS", "anion": "[CH2-]C(=O)OC(O)C(=O)OCS", "electron_affinity_kj_per_mol": 244}
{"radical": "[CH2]C(=O)OC(O)C(=O)OCF", "anion": "[CH2-]C(=O)OC(O)C(=O)OCF", "electron_affinity_kj_per_mol": 248}
{"radical": "[CH2]C(=O)OC(O)C(=O)OCC=O", "anion": "[CH2-]C(=O)OC(O)C(=O)OCC=O", "electron_affinity_kj_per_mol": 249}
{"radical": "[CH2]C(=O)OC(O)C(=O)OCCl", "anion": "[CH2-]C(=O)OC(O)C(=O)OCCl", "electron_affinity_kj_per_mol": 251}
{"radical": "[CH2]C(=O)OC(O)C(=O)OCO", "anion": "[CH2-]C(=O)OC(O)C(=O)OCO", "electron_affinity_kj_per_mol": 253}
{"radical": "[CH2]C(=O)OCOC(=O)C(O)C#N", "anion": "[CH2-]C(=O)OCOC(=O)C(O)C#N", "electron_affinity_kj_per_mol": 255}
{"radical": "CC(=O)OC(O)C(=O)O[CH]C=O", "anion": "CC(=O)OC(O)C(=O)O[CH-]C=O", "electron_affinity_kj_per_mol": 255}
{"radical": "[CH2]C(=O)OC(O)C(=O)OCC#N", "anion": "[CH2-]C(=O)OC(O)C(=O)OCC#N", "electron_affinity_kj_per_mol": 258}
{"radical": "CC(=O)OCOC(=O)[C](O)C#N", "anion": "CC(=O)OCOC(=O)[C-](O)C#N", "electron_affinity_kj_per_mol": 260}
{"radical": "CC(=O)OC(O)C(=O)OC[S]", "anion": "CC(=O)OC(O)C(=O)OC[S-]", "electron_affinity_kj_per_mol": 273}
{"radical": "[CH2]C(=O)OC(O)C(=O)OCC(N)=O", "anion": "[CH2-]C(=O)OC(O)C(=O)OCC(N)=O", "electron_affinity_kj_per_mol": 285}
{"radical": "CC(=O)OCOC(=O)C([O])C#N", "anion": "CC(=O)OCOC(=O)C([O-])C#N", "electron_affinity_kj_per_mol": 337}
{"radical": "CC(=O)OC([O])C(=O)OCO", "anion": "CC(=O)OC([O-])C(=O)OCO", "electron_affinity_kj_per_mol": 353}
{"radical": "CC(=O)OC(O)C(=O)OCC([NH])=O", "anion": "CC(=O)OC(O)C(=O)OCC([NH-])=O", "electron_affinity_kj_per_mol": 366}